## Computed dissociation curves of C[C@@H](Br)CN and C=O, Br···C (isolated molecules, molecules kept rigid in the shapes that they have in contact, zero with the same shapes far apart, ±0.1 kcal/mol)

distance (Å)  energy (kcal/mol)
3.00          -2.8
3.20          -4.4
3.40          -4.7
3.60          -4.5
3.80          -4.0
4.10          -3.2
4.40          -2.4
4.90          -1.5
5.40          -1.0
6.40          -0.4
7.40          -0.2
9.40          -0.1